# Electron affinities of radicals (calculated, gas phase, 298.15 K, machine-learned potential, ±0.019 eV)

radical: anion; electron affinity (eV)
- CS(=O)(=O)[C]1CO1: CS(=O)(=O)[C-]1CO1; 2.191
- [CH2]S(=O)(=O)C1CO1: [CH2-]S(=O)(=O)C1CO1; 2.461